Conformers (computed, isolated molecules, atoms numbered as in the SMILES, hydrogens last, from a machine-learned potential, ±0.1 kcal/mol):

C[S@](=O)C[C@@H](CC=O)[Si](C)(C)C:

| conformer | shape | energy above the lowest (kcal/mol) |
| --- | --- | --- |
| 1 | C1-S2-C4-C5 168°; S2-C4-C5-C6 58°; C4-C5-C6-C7 64°; C5-C6-C7-O8 4°; C4-C5-Si9-C10 -29° | 0.00 |
| 2 | C1-S2-C4-C5 62°; S2-C4-C5-C6 58°; C4-C5-C6-C7 -92°; C5-C6-C7-O8 -30°; C4-C5-Si9-C10 54° | 0.07 |
| 3 | C1-S2-C4-C5 175°; S2-C4-C5-C6 -74°; C4-C5-C6-C7 -67°; C5-C6-C7-O8 -4°; C4-C5-Si9-C10 39° | 0.09 |

CNCS[C@]1(Cl)CCOC[C@@H]1Oc1nnsn1:

| conformer | shape | energy above the lowest (kcal/mol) |
| --- | --- | --- |
| 1 | C1-N2-C3-S4 -178°; N2-C3-S4-C5 -107°; C3-S4-C5-Cl6 -53°; C10-C11-O12-C13 91°; C11-O12-C13-N14 -4°; S4 on C5 axial; Cl6 on C5 equatorial; O12 on C11 equatorial | 0.00 |
| 2 | C1-N2-C3-S4 66°; N2-C3-S4-C5 -159°; C3-S4-C5-Cl6 61°; C10-C11-O12-C13 80°; C11-O12-C13-N14 1°; S4 on C5 equatorial; Cl6 on C5 axial; O12 on C11 axial | 0.66 |
| 3 | C1-N2-C3-S4 -64°; N2-C3-S4-C5 129°; C3-S4-C5-Cl6 56°; C10-C11-O12-C13 138°; C11-O12-C13-N14 -20°; S4 on C5 axial; Cl6 on C5 equatorial; O12 on C11 equatorial | 1.37 |
| 4 | C1-N2-C3-S4 -169°; N2-C3-S4-C5 -58°; C3-S4-C5-Cl6 89°; C10-C11-O12-C13 133°; C11-O12-C13-N14 -19°; S4 on C5 axial; Cl6 on C5 equatorial; O12 on C11 equatorial | 1.41 |
| 5 | C1-N2-C3-S4 -174°; N2-C3-S4-C5 -149°; C3-S4-C5-Cl6 62°; C10-C11-O12-C13 81°; C11-O12-C13-N14 -180°; S4 on C5 equatorial; Cl6 on C5 axial; O12 on C11 axial | 1.64 |

O=C[C@H]1Cc2cncc(C(=O)O)c2[C@@H]1Br:

| conformer | shape | energy above the lowest (kcal/mol) |
| --- | --- | --- |
| 1 | O1-C2-C3-C4 7°; C8-C9-C10-O11 170°; C9-C10-O12-H22 179° | 0.00 |
| 2 | O1-C2-C3-C4 -116°; C8-C9-C10-O11 176°; C9-C10-O12-H22 180° | 0.29 |
| 3 | O1-C2-C3-C4 -118°; C8-C9-C10-O11 -7°; C9-C10-O12-H22 179° | 0.89 |
| 4 | O1-C2-C3-C4 8°; C8-C9-C10-O11 -11°; C9-C10-O12-H22 179° | 1.07 |
| 5 | O1-C2-C3-C4 125°; C8-C9-C10-O11 173°; C9-C10-O12-H22 180° | 1.70 |

N#CCNC(=O)[C@H](Cl)Cc1ccccc1:

| conformer | shape | energy above the lowest (kcal/mol) |
| --- | --- | --- |
| 1 | C2-C3-N4-C5 -86°; C3-N4-C5-O6 -4°; N4-C5-C7-Cl8 14°; C5-C7-C9-C10 63°; C7-C9-C10-C11 97° | 0.00 |
| 2 | C2-C3-N4-C5 129°; C3-N4-C5-O6 -5°; N4-C5-C7-Cl8 16°; C5-C7-C9-C10 56°; C7-C9-C10-C11 -88° | 0.86 |

OCc1noc(Br)n1:

| conformer | shape | energy above the lowest (kcal/mol) |
| --- | --- | --- |
| 1 | H9-O1-C2-C3 55°; O1-C2-C3-N4 129° | 0.00 |
| 2 | H9-O1-C2-C3 -36°; O1-C2-C3-N4 10° | 0.63 |
| 3 | H9-O1-C2-C3 169°; O1-C2-C3-N4 113° | 2.27 |

COC(=O)c1nnoc1N(C)CC=O:

| conformer | shape | energy above the lowest (kcal/mol) |
| --- | --- | --- |
| 1 | C1-O2-C3-O4 1°; O2-C3-C5-N6 4°; O8-C9-N10-C11 16°; C9-N10-C12-C13 -66°; N10-C12-C13-O14 -8° | 0.00 |
| 2 | C1-O2-C3-O4 -1°; O2-C3-C5-N6 -9°; O8-C9-N10-C11 5°; C9-N10-C12-C13 -74°; N10-C12-C13-O14 5° | 0.17 |
| 3 | C1-O2-C3-O4 -1°; O2-C3-C5-N6 -13°; O8-C9-N10-C11 -6°; C9-N10-C12-C13 114°; N10-C12-C13-O14 149° | 1.27 |
| 4 | C1-O2-C3-O4 -1°; O2-C3-C5-N6 -14°; O8-C9-N10-C11 156°; C9-N10-C12-C13 76°; N10-C12-C13-O14 1° | 1.40 |
| 5 | C1-O2-C3-O4 -2°; O2-C3-C5-N6 -15°; O8-C9-N10-C11 158°; C9-N10-C12-C13 89°; N10-C12-C13-O14 146° | 3.11 |